Relaxed molecules, calculated positions (Å). Atoms in the order of the SMILES, hydrogens last

Positions:
O1 0.984 -2.572 3.784
N2 1.469 -1.840 3.014
O3 1.144 -2.221 1.675
C4 1.741 -1.301 0.757
C5 0.697 -0.437 0.106
C6 -0.175 0.316 0.893
C7 -1.132 1.127 0.306
C8 -1.200 1.173 -1.079
N9 -2.212 2.031 -1.710
O10 -2.932 2.689 -0.974
O11 -2.269 2.034 -2.930
C12 -0.351 0.437 -1.888
C13 0.600 -0.372 -1.280
H14 2.272 -1.891 0.013
H15 2.463 -0.694 1.305
H16 -0.109 0.264 1.971
H17 -1.816 1.719 0.893
H18 -0.445 0.501 -2.960
H19 1.269 -0.961 -1.893

Bonds of each atom but hydrogen, with their lengths:
O1: N2 1.168
N2: O1 1.168, O3 1.430
O3: N2 1.430, C4 1.430
C4: O3 1.430, C5 1.503, H14 1.088, H15 1.091
C5: C4 1.503, C6 1.395, C13 1.391
C6: C5 1.395, C7 1.385, H16 1.081
C7: C6 1.385, C8 1.387, H17 1.078
C8: C7 1.387, N9 1.469, C12 1.385
N9: C8 1.469, O10 1.222, O11 1.221
O10: N9 1.222
O11: N9 1.221
C12: C8 1.385, C13 1.389, H18 1.078
C13: C5 1.391, C12 1.389, H19 1.082

Double bonds: O1=N2, N9=O10
Aromatic bonds: C5:C6, C5:C13, C6:C7, C7:C8, C8:C12, C12:C13

SMILES: O=NOCc1ccc([N+](=O)[O-])cc1

---

Positions:
C1 0.544 -1.234 0.809
C2 -0.390 -0.467 -0.121
C3 -1.824 -0.535 0.387
C4 0.023 0.995 -0.265
C5 1.420 1.224 -0.779
F6 1.666 2.569 -0.833
Cl7 1.637 0.560 -2.415
H8 0.179 -2.249 0.963
H9 1.555 -1.309 0.407
H10 0.601 -0.748 1.784
H11 -0.350 -0.928 -1.110
H12 -1.903 -0.080 1.376
H13 -2.506 -0.009 -0.281
H14 -2.158 -1.570 0.466
H15 -0.662 1.520 -0.935
H16 -0.029 1.487 0.711
H17 2.194 0.773 -0.165

Bonds of each atom but hydrogen, with their lengths:
C1: C2 1.525, H8 1.090, H9 1.091, H10 1.091
C2: C1 1.525, C3 1.523, C4 1.526, H11 1.092
C3: C2 1.523, H12 1.092, H13 1.090, H14 1.090
C4: C2 1.526, C5 1.506, H15 1.093, H16 1.094
C5: C4 1.506, F6 1.368, Cl7 1.779, H17 1.086
F6: C5 1.368
Cl7: C5 1.779

C5 [C@H]: H17, F6, Cl7 anticlockwise seen from C4

SMILES: CC(C)C[C@H](F)Cl

---

Positions:
C1 2.176 -3.439 1.060
C2 1.063 -2.399 1.062
C3 1.524 -1.132 1.747
O4 0.472 -0.153 1.820
C5 0.316 0.584 0.726
O6 0.969 0.509 -0.284
O7 -0.691 1.431 0.940
C8 -0.968 2.322 -0.150
C9 -1.783 1.618 -1.215
C10 -2.184 2.571 -2.301
O11 -1.913 3.743 -2.336
O12 -2.904 1.960 -3.260
H13 2.489 -3.680 2.076
H14 1.848 -4.362 0.586
H15 3.048 -3.075 0.517
H16 0.184 -2.783 1.583
H17 0.768 -2.162 0.040
H18 2.377 -0.698 1.230
H19 1.788 -1.322 2.784
H20 -0.037 2.702 -0.559
H21 -1.527 3.140 0.293
H22 -2.686 1.185 -0.784
H23 -1.213 0.804 -1.660
H24 -3.117 2.637 -3.914

Bonds of each atom but hydrogen, with their lengths:
C1: C2 1.523, H13 1.090, H14 1.088, H15 1.090
C2: C1 1.523, C3 1.512, H16 1.092, H17 1.090
C3: C2 1.512, O4 1.439, H18 1.088, H19 1.087
O4: C3 1.439, C5 1.328
C5: O4 1.328, O6 1.205, O7 1.333
O6: C5 1.205
O7: C5 1.333, C8 1.435
C8: O7 1.435, C9 1.515, H20 1.086, H21 1.085
C9: C8 1.515, C10 1.499, H22 1.090, H23 1.089
C10: C9 1.499, O11 1.203, O12 1.346
O11: C10 1.203
O12: C10 1.346, H24 0.965

Double bonds: C5=O6, C10=O11

SMILES: CCCOC(=O)OCCC(=O)O